Reaction energies (calculated, gas phase, 298.15 K, ±0.7 kcal/mol):

reaction,type,ΔH (kcal/mol)
CSC1CC(C)CCC1NC(C)=O + chlorine (ClCl) -> CSC1CC(C)CCC1NC(=O)CCl + hydrogen chloride (Cl),chlorination of a saturated carbon,-27.2
Clc1coc(Cl)n1 + nitric acid (O[N+](=O)[O-]) -> O=[N+]([O-])c1oc(Cl)nc1Cl + water (O),nitration of the aromatic ring with nitric acid,-19.0
N#CC1CCNCS1 + chlorine (ClCl) -> N#CC1(Cl)CCNCS1 + hydrogen chloride (Cl),chlorination of a saturated carbon,-24.8
CN(CN)C(=O)CCN + chlorine (ClCl) -> CN(CN)C(=O)CC(N)Cl + hydrogen chloride (Cl),chlorination of a saturated carbon,-34.5
CN(C)C1CC(S)C(=O)O1 + chlorine (ClCl) -> CN(C)C1CC(S)(Cl)C(=O)O1 + hydrogen chloride (Cl),chlorination of a saturated carbon,-27.2
CCc1cocc1C(C)(C)C + nitric acid (O[N+](=O)[O-]) -> CCc1coc([N+](=O)[O-])c1C(C)(C)C + water (O),nitration of the aromatic ring with nitric acid,-21.1